Reaction enthalpies from bond strengths, computed (gas phase, 298.15 K, bond dissociation enthalpies in kcal/mol, ±0.5 kcal/mol):

CCCC=CCOS(C)(=O)=O + O (water) → CO (methanol) + CCC=CCOS(C)(=O)=O: ΔH 14.8 kcal/mol
  broken: C-C in CCCC=CCOS(C)(=O)=O 90.0, O-H in O (water) 118.6
  formed: C-O in CO (methanol) 91.8, C-H in CCC=CCOS(C)(=O)=O 102.0

CCCC=CCS + Br (hydrogen bromide) → CCBr (bromoethane) + CC=CCS: ΔH 3.3 kcal/mol
  broken: C-C in CCCC=CCS 74.0, Br-H in Br (hydrogen bromide) 87.2
  formed: C-Br in CCBr (bromoethane) 70.9, C-H in CC=CCS 87.0

CCCC=CCS(C)(=O)=O + CCl (chloromethane) → CC=CCS(C)(=O)=O + CCCCl: ΔH -2.1 kcal/mol
  broken: C-C in CCCC=CCS(C)(=O)=O 101.9, C-Cl in CCl (chloromethane) 83.6
  formed: C-C in CC=CCS(C)(=O)=O 102.5, C-Cl in CCCCl 85.1

CN(C)CC=CCCO + F (hydrogen fluoride) → OCCC=CF + CN(C)C (trimethylamine): ΔH 14.8 kcal/mol
  broken: C-C in CN(C)CC=CCCO 94.7, F-H in F (hydrogen fluoride) 136.3
  formed: C-F in OCCC=CF 123.8, C-H in CN(C)C (trimethylamine) 92.4

CN(C)CC=CCS + C (methane) → CCC=CCS + CNC (dimethylamine): ΔH 1.1 kcal/mol
  broken: C-N in CN(C)CC=CCS 65.0, C-H in C (methane) 104.7
  formed: C-C in CCC=CCS 74.8, N-H in CNC (dimethylamine) 93.8